# Isomers, computed (gas phase, 298.15 K)

## C2H4O2S (±0.6 kJ/mol)

isomer,enthalpy above the lowest of these (kJ/mol)
CS/C=[O+]/[O-],14
CS/C=[O+]\[O-],0

## C15H21F3 (±3 kJ/mol)

isomer,enthalpy above the lowest of these (kJ/mol)
CC(C)(C)c1ccc(C(F)(F)F)c(C(C)(C)C)c1,24
CC(C)CC[C@H](Cc1ccccc1)CC(F)(F)F,0